Bond dissociation enthalpies, computed (isolated molecules, 298.15 K, ±1.8 kJ/mol):

OC(CBr)CBr:

{"bond": "C-O", "radicals_formed": "[OH] + BrC[CH]CBr", "bond_dissociation_enthalpy_kj_per_mol": 387}
{"bond": "C-C", "radicals_formed": "O[CH]CBr + [CH2]Br", "bond_dissociation_enthalpy_kj_per_mol": 349}
{"bond": "C-Br", "radicals_formed": "[CH2]C(O)CBr + [Br]", "bond_dissociation_enthalpy_kj_per_mol": 299}
{"bond": "O-H", "radicals_formed": "[O]C(CBr)CBr + [H]", "bond_dissociation_enthalpy_kj_per_mol": 458}
{"bond": "C-H", "radicals_formed": "O[C](CBr)CBr + [H]", "bond_dissociation_enthalpy_kj_per_mol": 378}
{"bond": "C-H", "radicals_formed": "OC([CH]Br)CBr + [H]", "bond_dissociation_enthalpy_kj_per_mol": 419}

OC(CCl)CC1CC1:

{"bond": "C-O", "radicals_formed": "[OH] + ClC[CH]CC1CC1", "bond_dissociation_enthalpy_kj_per_mol": 399}
{"bond": "C-C", "radicals_formed": "O[CH]CC1CC1 + [CH2]Cl", "bond_dissociation_enthalpy_kj_per_mol": 361}
{"bond": "C-Cl", "radicals_formed": "[CH2]C(O)CC1CC1 + [Cl]", "bond_dissociation_enthalpy_kj_per_mol": 362}
{"bond": "C-C", "radicals_formed": "O[CH]CCl + [CH2]C1CC1", "bond_dissociation_enthalpy_kj_per_mol": 349}
{"bond": "C-C", "radicals_formed": "[CH2]C(O)CCl + [CH]1CC1", "bond_dissociation_enthalpy_kj_per_mol": 416}
{"bond": "O-H", "radicals_formed": "[O]C(CCl)CC1CC1 + [H]", "bond_dissociation_enthalpy_kj_per_mol": 449}
{"bond": "C-H", "radicals_formed": "O[C](CCl)CC1CC1 + [H]", "bond_dissociation_enthalpy_kj_per_mol": 390}
{"bond": "C-H", "radicals_formed": "OC([CH]Cl)CC1CC1 + [H]", "bond_dissociation_enthalpy_kj_per_mol": 416}
{"bond": "C-H", "radicals_formed": "OC([CH]C1CC1)CCl + [H]", "bond_dissociation_enthalpy_kj_per_mol": 409}
{"bond": "C-H", "radicals_formed": "OC(CCl)C[C]1CC1 + [H]", "bond_dissociation_enthalpy_kj_per_mol": 445}
{"bond": "C-H", "radicals_formed": "OC(CCl)CC1[CH]C1 + [H]", "bond_dissociation_enthalpy_kj_per_mol": 455}

OC(CF)CC(F)(F)F:

{"bond": "C-O", "radicals_formed": "[OH] + FC[CH]CC(F)(F)F", "bond_dissociation_enthalpy_kj_per_mol": 400}
{"bond": "C-C", "radicals_formed": "O[CH]CC(F)(F)F + [CH2]F", "bond_dissociation_enthalpy_kj_per_mol": 369}
{"bond": "C-F", "radicals_formed": "[CH2]C(O)CC(F)(F)F + [F]", "bond_dissociation_enthalpy_kj_per_mol": 475}
{"bond": "C-C", "radicals_formed": "O[CH]CF + [CH2]C(F)(F)F", "bond_dissociation_enthalpy_kj_per_mol": 369}
{"bond": "C-C", "radicals_formed": "[CH2]C(O)CF + F[C](F)F", "bond_dissociation_enthalpy_kj_per_mol": 419}
{"bond": "C-F", "radicals_formed": "OC(CF)C[C](F)F + [F]", "bond_dissociation_enthalpy_kj_per_mol": 531}
{"bond": "O-H", "radicals_formed": "[O]C(CF)CC(F)(F)F + [H]", "bond_dissociation_enthalpy_kj_per_mol": 456}
{"bond": "C-H", "radicals_formed": "O[C](CF)CC(F)(F)F + [H]", "bond_dissociation_enthalpy_kj_per_mol": 393}
{"bond": "C-H", "radicals_formed": "OC([CH]F)CC(F)(F)F + [H]", "bond_dissociation_enthalpy_kj_per_mol": 424}
{"bond": "C-H", "radicals_formed": "OC([CH]C(F)(F)F)CF + [H]", "bond_dissociation_enthalpy_kj_per_mol": 431}

OC(CF)CC1CC1:

{"bond": "C-O", "radicals_formed": "[OH] + FC[CH]CC1CC1", "bond_dissociation_enthalpy_kj_per_mol": 405}
{"bond": "C-C", "radicals_formed": "O[CH]CC1CC1 + [CH2]F", "bond_dissociation_enthalpy_kj_per_mol": 372}
{"bond": "C-F", "radicals_formed": "[CH2]C(O)CC1CC1 + [F]", "bond_dissociation_enthalpy_kj_per_mol": 477}
{"bond": "C-C", "radicals_formed": "O[CH]CF + [CH2]C1CC1", "bond_dissociation_enthalpy_kj_per_mol": 353}
{"bond": "C-C", "radicals_formed": "[CH2]C(O)CF + [CH]1CC1", "bond_dissociation_enthalpy_kj_per_mol": 416}
{"bond": "O-H", "radicals_formed": "[O]C(CF)CC1CC1 + [H]", "bond_dissociation_enthalpy_kj_per_mol": 450}
{"bond": "C-H", "radicals_formed": "O[C](CF)CC1CC1 + [H]", "bond_dissociation_enthalpy_kj_per_mol": 396}
{"bond": "C-H", "radicals_formed": "OC([CH]F)CC1CC1 + [H]", "bond_dissociation_enthalpy_kj_per_mol": 423}
{"bond": "C-H", "radicals_formed": "OC([CH]C1CC1)CF + [H]", "bond_dissociation_enthalpy_kj_per_mol": 410}
{"bond": "C-H", "radicals_formed": "OC(CF)C[C]1CC1 + [H]", "bond_dissociation_enthalpy_kj_per_mol": 444}
{"bond": "C-H", "radicals_formed": "OC(CF)CC1[CH]C1 + [H]", "bond_dissociation_enthalpy_kj_per_mol": 455}

OC(CF)CF:

{"bond": "C-O", "radicals_formed": "[OH] + FC[CH]CF", "bond_dissociation_enthalpy_kj_per_mol": 406}
{"bond": "C-C", "radicals_formed": "O[CH]CF + [CH2]F", "bond_dissociation_enthalpy_kj_per_mol": 368}
{"bond": "C-F", "radicals_formed": "[CH2]C(O)CF + [F]", "bond_dissociation_enthalpy_kj_per_mol": 470}
{"bond": "O-H", "radicals_formed": "[O]C(CF)CF + [H]", "bond_dissociation_enthalpy_kj_per_mol": 455}
{"bond": "C-H", "radicals_formed": "O[C](CF)CF + [H]", "bond_dissociation_enthalpy_kj_per_mol": 393}
{"bond": "C-H", "radicals_formed": "OC([CH]F)CF + [H]", "bond_dissociation_enthalpy_kj_per_mol": 423}

OC(CF)CS:

{"bond": "C-O", "radicals_formed": "[OH] + FC[CH]CS", "bond_dissociation_enthalpy_kj_per_mol": 401}
{"bond": "C-C", "radicals_formed": "O[CH]CS + [CH2]F", "bond_dissociation_enthalpy_kj_per_mol": 365}
{"bond": "C-F", "radicals_formed": "[CH2]C(O)CS + [F]", "bond_dissociation_enthalpy_kj_per_mol": 471}
{"bond": "C-C", "radicals_formed": "O[CH]CF + [CH2]S", "bond_dissociation_enthalpy_kj_per_mol": 339}
{"bond": "C-S", "radicals_formed": "[CH2]C(O)CF + [SH]", "bond_dissociation_enthalpy_kj_per_mol": 316}
{"bond": "O-H", "radicals_formed": "[O]C(CF)CS + [H]", "bond_dissociation_enthalpy_kj_per_mol": 453}
{"bond": "C-H", "radicals_formed": "O[C](CF)CS + [H]", "bond_dissociation_enthalpy_kj_per_mol": 388}
{"bond": "C-H", "radicals_formed": "OC([CH]F)CS + [H]", "bond_dissociation_enthalpy_kj_per_mol": 423}
{"bond": "C-H", "radicals_formed": "OC([CH]S)CF + [H]", "bond_dissociation_enthalpy_kj_per_mol": 395}
{"bond": "S-H", "radicals_formed": "OC(CF)C[S] + [H]", "bond_dissociation_enthalpy_kj_per_mol": 364}

OC(CS)CC(F)(F)F:

{"bond": "C-O", "radicals_formed": "[OH] + FC(F)(F)C[CH]CS", "bond_dissociation_enthalpy_kj_per_mol": 398}
{"bond": "C-C", "radicals_formed": "O[CH]CC(F)(F)F + [CH2]S", "bond_dissociation_enthalpy_kj_per_mol": 340}
{"bond": "C-S", "radicals_formed": "[CH2]C(O)CC(F)(F)F + [SH]", "bond_dissociation_enthalpy_kj_per_mol": 322}
{"bond": "C-C", "radicals_formed": "O[CH]CS + [CH2]C(F)(F)F", "bond_dissociation_enthalpy_kj_per_mol": 367}
{"bond": "C-C", "radicals_formed": "[CH2]C(O)CS + F[C](F)F", "bond_dissociation_enthalpy_kj_per_mol": 421}
{"bond": "C-F", "radicals_formed": "OC(CS)C[C](F)F + [F]", "bond_dissociation_enthalpy_kj_per_mol": 530}
{"bond": "O-H", "radicals_formed": "[O]C(CS)CC(F)(F)F + [H]", "bond_dissociation_enthalpy_kj_per_mol": 455}
{"bond": "C-H", "radicals_formed": "O[C](CS)CC(F)(F)F + [H]", "bond_dissociation_enthalpy_kj_per_mol": 389}
{"bond": "C-H", "radicals_formed": "OC([CH]S)CC(F)(F)F + [H]", "bond_dissociation_enthalpy_kj_per_mol": 399}
{"bond": "S-H", "radicals_formed": "OC(C[S])CC(F)(F)F + [H]", "bond_dissociation_enthalpy_kj_per_mol": 366}
{"bond": "C-H", "radicals_formed": "OC([CH]C(F)(F)F)CS + [H]", "bond_dissociation_enthalpy_kj_per_mol": 429}

OC(CS)CS:

{"bond": "C-O", "radicals_formed": "[OH] + SC[CH]CS", "bond_dissociation_enthalpy_kj_per_mol": 399}
{"bond": "C-C", "radicals_formed": "O[CH]CS + [CH2]S", "bond_dissociation_enthalpy_kj_per_mol": 336}
{"bond": "C-S", "radicals_formed": "[CH2]C(O)CS + [SH]", "bond_dissociation_enthalpy_kj_per_mol": 318}
{"bond": "O-H", "radicals_formed": "[O]C(CS)CS + [H]", "bond_dissociation_enthalpy_kj_per_mol": 451}
{"bond": "C-H", "radicals_formed": "O[C](CS)CS + [H]", "bond_dissociation_enthalpy_kj_per_mol": 384}
{"bond": "C-H", "radicals_formed": "OC([CH]S)CS + [H]", "bond_dissociation_enthalpy_kj_per_mol": 401}
{"bond": "S-H", "radicals_formed": "OC(C[S])CS + [H]", "bond_dissociation_enthalpy_kj_per_mol": 364}